**Reaction enthalpies from bond strengths, calculated (isolated molecules, 298.15 K, bond dissociation enthalpies in kJ/mol, machine-learned potential, ±1.9 kJ/mol)**

C#CC=CC=CC=O + [H][H] (hydrogen) → C#CC=CC=C + C=O (formaldehyde); broken C-C in C#CC=CC=CC=O 412.0, H-H in [H][H] (hydrogen) 435.4; formed C-H in C#CC=CC=C 467.4, C-H in C=O (formaldehyde) 368.5; ΔH 847.4 - 835.9 = 11.5 kJ/mol

C#CCC=CC=C + O (water) → C#CCC=C(O)C=C + [H][H] (hydrogen); broken C-H in C#CCC=CC=C 431.0, O-H in O (water) 496.4; formed C-O in C#CCC=C(O)C=C 424.0, H-H in [H][H] (hydrogen) 435.4; ΔH 927.4 - 859.4 = 68.0 kJ/mol

C#CCC=CC=CC#CC + S (hydrogen sulfide) → CC#CC=CS + C#CCC=C (allylacetylene); broken C-C in C#CCC=CC=CC#CC 504.1, S-H in S (hydrogen sulfide) 380.5; formed C-S in CC#CC=CS 381.6, C-H in C#CCC=C (allylacetylene) 468.9; ΔH 884.6 - 850.5 = 34.1 kJ/mol